Conformers of CCC/N=C/F, calculated (isolated molecules, atoms numbered as in the SMILES, hydrogens last, machine-learned potential, ±0.004 eV)

{"conformer": "1", "shape": "C1-C2-C3-N4 66°; C2-C3-N4-C5 -120°", "energy_above_the_lowest_ev": 0.000}
{"conformer": "2", "shape": "C1-C2-C3-N4 -180°; C2-C3-N4-C5 180°", "energy_above_the_lowest_ev": 0.097}